Enthalpies of isomers, computed (gas phase, 298.15 K)

C6H11NOS (±0.008 eV):

{"isomer": "CC(=O)NC/C=C\\CS", "relative_enthalpy_ev": 0.000}
{"isomer": "CC(=O)NC/C=C/CS", "relative_enthalpy_ev": 0.018}

C6H15NSi (±0.016 eV):

{"isomer": "N[C@H]1CC[C@H]([SiH3])CC1", "relative_enthalpy_ev": 0.000}
{"isomer": "NC[C@@H]1CC[C@H]([SiH3])C1", "relative_enthalpy_ev": 0.315}
{"isomer": "C=CCC[SiH2]N(C)C", "relative_enthalpy_ev": 0.413}
{"isomer": "C=CCC[C@@H]([SiH3])CN", "relative_enthalpy_ev": 1.008}
{"isomer": "CC/C=C/N(C)C[SiH3]", "relative_enthalpy_ev": 1.274}

C8H10O3 (±0.009 eV):

{"isomer": "CC(=O)/C=C/[C@@H](C=O)[C@H]1CO1", "relative_enthalpy_ev": 0.000}
{"isomer": "CC(=O)/C=C/[C@@H](C=O)[C@@H]1CO1", "relative_enthalpy_ev": 0.005}
{"isomer": "CC(=O)/C=C\\[C@@H](C=O)[C@@H]1CO1", "relative_enthalpy_ev": 0.005}
{"isomer": "CC(=O)/C=C\\[C@@H](C=O)[C@H]1CO1", "relative_enthalpy_ev": 0.007}

C10H8BrF3 (±0.03 eV):

{"isomer": "FC(F)(F)C/C=C/c1cccc(Br)c1", "relative_enthalpy_ev": 0.000}
{"isomer": "FC(F)(F)c1ccc(/C=C/CBr)cc1", "relative_enthalpy_ev": 0.065}
{"isomer": "FC(F)(F)c1cccc(/C=C/CBr)c1", "relative_enthalpy_ev": 0.067}
{"isomer": "C/C(=C\\Br)c1ccc(C(F)(F)F)cc1", "relative_enthalpy_ev": 0.072}

C12H24N2O3S (±0.012 eV):

{"isomer": "N[C@@]1(S(N)(=O)=O)CC[C@@H]2CCCC[C@H]2[C@@H](CO)C1", "relative_enthalpy_ev": 0.000}
{"isomer": "N[C@@]1(S(N)(=O)=O)CC[C@@H]2CCCC[C@H]2[C@H](CO)C1", "relative_enthalpy_ev": 0.055}
{"isomer": "N[C@@]1(S(N)(=O)=O)CC[C@@H]2CCCC[C@@H]2[C@H](CO)C1", "relative_enthalpy_ev": 0.066}
{"isomer": "N[C@@]1(S(N)(=O)=O)CC[C@@H]2CCCC[C@@H]2[C@@H](CO)C1", "relative_enthalpy_ev": 0.123}

C8H12N2 (±0.009 eV):

{"isomer": "N#CC[C@@H]1N[C@H]1C1CCC1", "relative_enthalpy_ev": 0.000}
{"isomer": "N#CC[C@@H]1N[C@@H]1C1CCC1", "relative_enthalpy_ev": 0.022}

C6H7NO (±0.008 eV):

{"isomer": "N#C[C@@H]1O[C@H]1C1CC1", "relative_enthalpy_ev": 0.000}
{"isomer": "N#C[C@@H]1O[C@@H]1C1CC1", "relative_enthalpy_ev": 0.008}

C11H9N3 (±0.01 eV):

{"isomer": "C(=N\\c1cccnc1)/c1ccncc1", "relative_enthalpy_ev": 0.000}
{"isomer": "C(=N/c1cccnc1)/c1ccncc1", "relative_enthalpy_ev": 0.216}